# Reaction enthalpies from bond strengths, calculated (isolated molecules, 298.15 K, bond dissociation enthalpies in kJ/mol, from a machine-learned potential, ±3 kJ/mol)

O=CCNC(=O)OCc1ccccc1 + chloromethane (CCl) -> methane (C) + O=CCNC(=O)OCc1ccccc1Cl; broken H-C in O=CCNC(=O)OCc1ccccc1 472, C-Cl in chloromethane (CCl) 350; formed H-C in methane (C) 438, C-Cl in O=CCNC(=O)OCc1ccccc1Cl 404; ΔH 822 - 842 = -20 kJ/mol